## Enthalpies of homolysis (calculated, gas phase, 298.15 K, ±0.02 eV)

### O=C(O)C=C[SiH3]

| bond | radicals formed | enthalpy of homolysis (eV) |
| --- | --- | --- |
| O-H | [O]C(=O)C=C[SiH3] + hydrogen atom ([H]) | 4.786 |
| C-H | O=C(O)[C]=C[SiH3] + hydrogen atom ([H]) | 4.765 |
| C-O | O=[C]C=C[SiH3] + hydroxyl radical ([OH]) | 4.754 |
| C-H | O=C(O)C=[C][SiH3] + hydrogen atom ([H]) | 4.542 |
| C-C | O=[C]O + [CH]=C[SiH3] | 4.409 |
| C-Si | [CH]=CC(=O)O + [SiH3] | 4.266 |
| Si-H | O=C(O)C=C[SiH2] + hydrogen atom ([H]) | 3.911 |

### O=C(O)C=Cc1ccc(C(F)(F)F)cc1

| bond | radicals formed | enthalpy of homolysis (eV) |
| --- | --- | --- |
| C-C | [CH]=CC(=O)O + FC(F)(F)c1cc[c]cc1 | 5.139 |
| C-F | O=C(O)C=Cc1ccc([C](F)F)cc1 + fluorine atom ([F]) | 5.046 |
| C-H | O=C(O)C=Cc1c[c]c(C(F)(F)F)cc1 + hydrogen atom ([H]) | 4.960 |
| C-H | O=C(O)C=Cc1[c]cc(C(F)(F)F)cc1 + hydrogen atom ([H]) | 4.916 |
| C-H | O=C(O)[C]=Cc1ccc(C(F)(F)F)cc1 + hydrogen atom ([H]) | 4.880 |
| C-C | O=C(O)C=Cc1cc[c]cc1 + F[C](F)F | 4.778 |
| O-H | [O]C(=O)C=Cc1ccc(C(F)(F)F)cc1 + hydrogen atom ([H]) | 4.772 |
| C-O | O=[C]C=Cc1ccc(C(F)(F)F)cc1 + hydroxyl radical ([OH]) | 4.726 |
| C-H | O=C(O)C=[C]c1ccc(C(F)(F)F)cc1 + hydrogen atom ([H]) | 4.570 |
| C-C | O=[C]O + [CH]=Cc1ccc(C(F)(F)F)cc1 | 4.554 |

### O=C(O)C=Cc1ccc(Cl)cc1

| bond | radicals formed | enthalpy of homolysis (eV) |
| --- | --- | --- |
| C-C | [CH]=CC(=O)O + Clc1cc[c]cc1 | 5.172 |
| C-H | O=C(O)C=Cc1c[c]c(Cl)cc1 + hydrogen atom ([H]) | 4.969 |
| C-H | O=C(O)C=Cc1[c]cc(Cl)cc1 + hydrogen atom ([H]) | 4.882 |
| C-H | O=C(O)[C]=Cc1ccc(Cl)cc1 + hydrogen atom ([H]) | 4.881 |
| O-H | [O]C(=O)C=Cc1ccc(Cl)cc1 + hydrogen atom ([H]) | 4.761 |
| C-O | O=[C]C=Cc1ccc(Cl)cc1 + hydroxyl radical ([OH]) | 4.717 |
| C-C | O=[C]O + [CH]=Cc1ccc(Cl)cc1 | 4.574 |
| C-H | O=C(O)C=[C]c1ccc(Cl)cc1 + hydrogen atom ([H]) | 4.573 |
| C-Cl | O=C(O)C=Cc1cc[c]cc1 + chlorine atom ([Cl]) | 4.207 |